**Computed enthalpies of homolysis (gas phase, 298.15 K, ±0.4 kcal/mol)**

O=C1NCC1B(O)O:

bond,radicals formed,enthalpy of homolysis (kcal/mol)
C-H,O=C1NC[C]1B(O)O + [H],95.5
C-H,O=C1N[CH]C1B(O)O + [H],98.9
C-B,O=C1[CH]CN1 + O[B]O,107.6
N-H,O=C1[N]CC1B(O)O + [H],109.0
O-H,[O]B(O)C1CNC1=O + [H],115.9
B-O,O=C1NCC1[B]O + [OH],150.6

O=C1NCC1Br:

bond,radicals formed,enthalpy of homolysis (kcal/mol)
C-Br,O=C1[CH]CN1 + [Br],68.4
C-H,O=C1NC[C]1Br + [H],97.2
C-H,O=C1N[CH]C1Br + [H],97.4
N-H,O=C1[N]CC1Br + [H],108.4

O=C1NCC1C(F)F:

bond,radicals formed,enthalpy of homolysis (kcal/mol)
C-C,O=C1[CH]CN1 + F[CH]F,95.0
C-H,O=C1N[CH]C1C(F)F + [H],99.0
C-H,O=C1NCC1[C](F)F + [H],102.2
C-H,O=C1NC[C]1C(F)F + [H],102.3
N-H,O=C1[N]CC1C(F)F + [H],109.2
C-F,O=C1NCC1[CH]F + [F],119.5

O=C1NCC1C1CO1:

bond,radicals formed,enthalpy of homolysis (kcal/mol)
C-C,O=C1[CH]CN1 + [CH]1CO1,97.5
C-H,O=C1NC[C]1C1CO1 + [H],97.8
C-H,O=C1N[CH]C1C1CO1 + [H],98.9
C-H,O=C1NCC1[C]1CO1 + [H],102.0
C-H,O=C1NCC1C1[CH]O1 + [H],104.5
N-H,O=C1[N]CC1C1CO1 + [H],108.6

O=C1NCC1CCl:

bond,radicals formed,enthalpy of homolysis (kcal/mol)
C-Cl,[CH2]C1CNC1=O + [Cl],83.9
C-C,O=C1[CH]CN1 + [CH2]Cl,89.4
C-H,O=C1NCC1[CH]Cl + [H],97.0
C-H,O=C1N[CH]C1CCl + [H],98.7
C-H,O=C1NC[C]1CCl + [H],98.7
N-H,O=C1[N]CC1CCl + [H],109.1

O=C1NCC1CO:

bond,radicals formed,enthalpy of homolysis (kcal/mol)
C-C,O=C1[CH]CN1 + [CH2]O,89.1
C-H,O=C1NCC1[CH]O + [H],94.5
C-O,[CH2]C1CNC1=O + [OH],94.9
C-H,O=C1N[CH]C1CO + [H],98.6
C-H,O=C1NC[C]1CO + [H],100.6
O-H,[O]CC1CNC1=O + [H],106.7
N-H,O=C1[N]CC1CO + [H],108.4

O=C1NCC1S:

bond,radicals formed,enthalpy of homolysis (kcal/mol)
C-S,O=C1[CH]CN1 + [SH],74.4
S-H,O=C1NCC1[S] + [H],86.9
C-H,O=C1NC[C]1S + [H],90.8
C-H,O=C1N[CH]C1S + [H],98.1
N-H,O=C1[N]CC1S + [H],108.5

O=C1NCC1[N+](=O)[O-]:

bond,radicals formed,enthalpy of homolysis (kcal/mol)
C-N,O=C1[CH]CN1 + O=[N+][O-],57.3
C-H,O=C1N[CH]C1[N+](=O)[O-] + [H],98.8
C-H,O=C1NC[C]1[N+](=O)[O-] + [H],102.1
N-H,O=C1[N]CC1[N+](=O)[O-] + [H],109.5